# Computed isomers (gas phase, 298.15 K)

## C16H26N2OS (±0.3 kcal/mol)

| isomer | relative enthalpy (kcal/mol) |
| --- | --- |
| O=C(N[C@@H]1CC[C@@H]2CCC[C@H]2C1)[C@H]1C[C@@H]2NCC[C@@H]2S1 | 0.0 |
| O=C(N[C@@H]1CC[C@@H]2CCC[C@H]2C1)[C@H]1C[C@@H]2NCC[C@H]2S1 | 8.9 |
| O=C(N[C@@H]1CC[C@@H]2CCC[C@@H]2C1)[C@@H]1C[C@H]2NCC[C@H]2S1 | 1.4 |
| O=C(N[C@@H]1CC[C@@H]2CCC[C@@H]2C1)[C@@H]1C[C@@H]2NCC[C@H]2S1 | 12.6 |

## C6H7FO (±0.18 kcal/mol)

| isomer | relative enthalpy (kcal/mol) |
| --- | --- |
| C=C/C=C(\C=O)CF | 0.6 |
| C=C/C=C(/C=O)CF | 0.0 |

## C6H12N2OS (±0.5 kcal/mol)

| isomer | relative enthalpy (kcal/mol) |
| --- | --- |
| CSC/C=N/CNC(C)=O | 3.4 |
| CN(C)[C@@H](C#N)C[S@@](C)=O | 36.4 |
| C/N=C(/CNC(C)=O)SC | 0.0 |
| CN(C)C[C@@H](C#N)[S@](C)=O | 37.8 |
| C=C[C@@H](N/C=C\N)[S@@](C)=O | 45.7 |
| C=CCNC(=O)NCSC | 3.6 |
| CC(=O)NCN(C)/C=C/S | 9.5 |
| CSC/N=C\CNC(C)=O | 10.0 |

## C9H12BrN3O7 (±0.3 kcal/mol)

| isomer | relative enthalpy (kcal/mol) |
| --- | --- |
| CO[C@@H](NO)OC(=O)[C@@H]1OC[C@H](C#N)[C@@H](Br)[C@@H]1[N+](=O)[O-] | 0.9 |
| CO[C@@H](NO)OC(=O)[C@@H]1OC[C@H](C#N)[C@@H](Br)[C@H]1[N+](=O)[O-] | 1.1 |
| CO[C@@H](NO)OC(=O)[C@@H]1OC[C@@H](C#N)[C@@H](Br)[C@H]1[N+](=O)[O-] | 0.0 |
| CO[C@@H](NO)OC(=O)[C@@H]1OC[C@H](C#N)[C@H](Br)[C@H]1[N+](=O)[O-] | 0.6 |

## C13H15FN4OS (±0.3 kcal/mol)

| isomer | relative enthalpy (kcal/mol) |
| --- | --- |
| CN(C)c1snnc1/C=C\[C@@H](N)c1ccc(O)c(F)c1 | 0.5 |
| CN(C)c1snnc1/C=C/[C@@H](N)c1ccc(O)c(F)c1 | 0.0 |

## C16H16O2 (±0.3 kcal/mol)

| isomer | relative enthalpy (kcal/mol) |
| --- | --- |
| C=C[C@@H](OC/C=C/c1ccccc1)c1ccco1 | 0.0 |
| C=C[C@@H](OC/C=C\c1ccccc1)c1ccco1 | 1.4 |